# Conformers (computed, isolated molecules, atoms numbered as in the SMILES, hydrogens last, ±0.004 eV)

## NN[C@]1(C(=O)N[C@H]2CCC[C@@H]2CO)C[C@H]([N+](=O)[O-])CN1

conformer	shape	relative energy (eV)
1	H21-N1-N2-C3 -155°; N1-N2-C3-C4 -58°; N2-C3-C4-O5 -36°; C3-C4-N6-C7 179°; C4-N6-C7-C8 153°; hydrogen bond O13-H···O5 1.95 Å	0.000
2	H21-N1-N2-C3 92°; N1-N2-C3-C4 82°; N2-C3-C4-O5 -166°; C3-C4-N6-C7 164°; C4-N6-C7-C8 148°; hydrogen bond O13-H···O5 1.89 Å	0.032
3	H21-N1-N2-C3 34°; N1-N2-C3-C4 -173°; N2-C3-C4-O5 144°; C3-C4-N6-C7 -178°; C4-N6-C7-C8 152°; hydrogen bond O13-H···O5 1.96 Å	0.085
4	H21-N1-N2-C3 -151°; N1-N2-C3-C4 -50°; N2-C3-C4-O5 -36°; C3-C4-N6-C7 -155°; C4-N6-C7-C8 -71°; hydrogen bond N6-H···N20 2.11 Å	0.135
5	H21-N1-N2-C3 171°; N1-N2-C3-C4 -66°; N2-C3-C4-O5 147°; C3-C4-N6-C7 177°; C4-N6-C7-C8 171°; hydrogen bond N20-H···O5 2.09 Å	0.240

## NN[C@]1(C(=O)N[C@@H]2CCC[C@H]2CO)C[C@@H]([N+](=O)[O-])CN1

conformer	shape	relative energy (eV)
1	H21-N1-N2-C3 -83°; N1-N2-C3-C4 65°; N2-C3-C4-O5 13°; C3-C4-N6-C7 -176°; C4-N6-C7-C8 -153°; hydrogen bond N6-H···O17 2.04 Å; hydrogen bond O13-H···O5 1.95 Å	0.000
2	H21-N1-N2-C3 -158°; N1-N2-C3-C4 -60°; N2-C3-C4-O5 -32°; C3-C4-N6-C7 171°; C4-N6-C7-C8 -93°	0.099
3	H21-N1-N2-C3 85°; N1-N2-C3-C4 -60°; N2-C3-C4-O5 -29°; C3-C4-N6-C7 172°; C4-N6-C7-C8 -75°	0.109
4	H21-N1-N2-C3 88°; N1-N2-C3-C4 62°; N2-C3-C4-O5 -74°; C3-C4-N6-C7 -177°; C4-N6-C7-C8 -151°; hydrogen bond N1-H···O5 2.15 Å; hydrogen bond O13-H···O5 1.96 Å	0.128
5	H21-N1-N2-C3 -32°; N1-N2-C3-C4 -77°; N2-C3-C4-O5 148°; C3-C4-N6-C7 -175°; C4-N6-C7-C8 64°; hydrogen bond N1-H···N20 2.26 Å; hydrogen bond N20-H···O5 2.13 Å	0.286

## C(#C[C@]12CCN[C@]13SC[C@H]3CC2)c1cccc2ncsc12

conformer	shape	relative energy (eV)
1	differs in other angles	0.000
2	differs in other angles	0.003
3	differs in other angles	0.011
4	differs in other angles	0.127
5	differs in other angles	0.135